Electron affinities of radicals (calculated, isolated molecules, 298.15 K, from a machine-learned potential, ±2 kJ/mol)

radical	anion	electron affinity (kJ/mol)
C=C[N]C(N)=O	C=C[N-]C(N)=O	220.1
C=CNC([NH])=O	C=CNC([NH-])=O	281.5
CC#C[N]C(=O)NC1CCC1	CC#C[N-]C(=O)NC1CCC1	234.5
CC#CNC(=O)[N]C1CCC1	CC#CNC(=O)[N-]C1CCC1	264.1
CC#C[N]C(=O)NCC(C)=O	CC#C[N-]C(=O)NCC(C)=O	257.4
CC#CNC(=O)[N]CC(C)=O	CC#CNC(=O)[N-]CC(C)=O	302.9
CC#CNC(=O)N[CH]C(C)=O	CC#CNC(=O)N[CH-]C(C)=O	200.2
[CH2]C(=O)CNC(=O)NC#CC	[CH2-]C(=O)CNC(=O)NC#CC	226.8
CC#C[N]C(=O)NO	CC#C[N-]C(=O)NO	275.0
CC#CNC(=O)[N]O	CC#CNC(=O)[N-]O	218.5
CC#CNC(=O)N[O]	CC#CNC(=O)N[O-]	177.1